Deprotonation enthalpies of CCC=CC=CCCO (calculated, isolated molecules, 298.15 K, from a machine-learned potential, ±2 kJ/mol)

ion formed	atom	deprotonation enthalpy (kJ/mol)
CCC=CC=CCC[O-]	O	1563